**Computed reaction thermochemistry (gas phase, 298.15 K, from a machine-learned potential, ±3 kJ/mol)**

reaction: reaction enthalpy (kJ/mol)
CC(=O)NN1CC(N(C)C)CC1=O + C (methane) -> CC (ethane) + CN(C)C1CC(=O)N(NC=O)C1: 41